A distorted molecule, calculated positions (Å) and forces (eV/Å, ±0.009). Atoms in the order of the SMILES, hydrogens last

OB(O)C[C@H](Br)c1ccc(F)cc1

Energy above the relaxed shape: 3.733 eV

atom	x (Å)	y (Å)	z (Å)	Fx (eV/Å)	Fy (eV/Å)	Fz (eV/Å)
O1	2.133	2.571	-0.239	-0.018	-0.029	-0.035
B2	2.068	1.208	-0.268	0.029	0.047	0.061
O3	2.593	0.522	0.783	-0.001	-0.014	-0.031
C4	1.462	0.383	-1.474	1.005	0.175	-0.441
C5	0.827	-0.917	-1.011	3.879	0.423	-4.243
Br6	0.355	-2.020	-2.580	0.361	-0.600	-0.863
C7	-0.382	-0.573	-0.541	0.717	-5.681	12.794
C8	-0.402	-1.229	1.146	-0.929	1.204	-2.017
C9	-1.502	-1.039	1.976	2.054	-0.639	-0.738
C10	-2.582	-0.336	1.483	-1.066	1.135	-1.625
F11	-3.653	-0.149	2.271	0.108	-0.077	0.075
C12	-2.605	0.181	0.198	-0.592	-0.504	2.089
C13	-1.499	-0.020	-0.615	-3.996	3.751	-4.733
H14	1.728	2.990	-0.997	0.007	0.009	0.010
H15	2.955	1.109	1.451	-0.011	-0.011	-0.009
H16	2.276	0.153	-2.167	0.127	0.110	-0.015
H17	0.736	0.970	-2.039	0.009	-0.060	-0.009
H18	1.556	-1.525	-0.485	-0.644	0.036	0.486
H19	0.458	-1.772	1.515	0.156	0.007	-0.161
H20	-1.526	-1.426	2.984	0.036	-0.049	0.058
H21	-3.475	0.717	-0.149	0.103	-0.023	-0.065
H22	-1.513	0.354	-1.631	-1.333	0.790	-0.590